A relaxed molecule: calculated positions (pm); atoms in the order of the SMILES, hydrogens last

NC(=O)c1ccc([C@@H]2CO2)[nH]1

Double bond: C2=O3
Aromatic bonds: C4:C5, C4:N11, C5:C6, C6:C7, C7:N11

Angles: N1–C2–O3 123°, N1–C2–C4 116°, O3–C2–C4 121°, C2–C4–C5 135°, C2–C4–N11 118°, C5–C4–N11 108°, C4–C5–C6 107°, C5–C6–C7 107°, C6–C7–C8 131°, C6–C7–N11 108°, C8–C7–N11 121°, C7–C8–C9 121°, C7–C8–O10 115°, C9–C8–O10 59°, C8–C9–O10 59°, C8–O10–C9 62°, C4–N11–C7 110°

atom x y z
N1 329.2 -56.9 127.9
C2 241.9 19.8 57.4
O3 276.5 119.3 -4.5
C4 101.9 -24.7 56.5
C5 33.1 -129.8 113.9
C6 -102.9 -115.6 77.5
C7 -112.2 -2.6 -1.5
C8 -227.1 57.6 -70.7
C9 -221.4 90.3 -213.5
O10 -207.9 192.5 -114.4
N11 12.0 50.5 -13.5
H12 422.2 -21.3 139.5
H13 296.3 -127.4 191.0
H14 74.9 -208.4 174.6
H15 -184.5 -180.3 104.8
H16 -324.0 37.5 -26.7
H17 -312.8 94.5 -271.2
H18 -130.7 67.5 -268.2
H19 35.6 137.4 -58.7